Geometry and vibrations, calculated (gas phase, Å, at the energy minimum)

**CC(=O)N[C@]12CCCC[C@]13OCC[C@@H]3[C@H](Sc1ncncn1)OC2, C16H22N4O3S**

Frequencies (harmonic, cm-1): 20, 31, 42, 50, 62, 82, 105, 116, 131, 146, 169, 188, 195, 226, 247, 274, 291, 316, 326, 331, 350, 382, 394, 407, 439, 449, 473, 481, 505, 512, 530, 545, 561, 583, 638, 648, 700, 718, 730, 749, 773, 806, 807, 808, 820, 864, 895, 905, 932, 943, 954, 968, 979, 991, 1000, 1011, 1016, 1025, 1030, 1043, 1056, 1058, 1074, 1080, 1099, 1128, 1140, 1152, 1160, 1176, 1178, 1202, 1212, 1225, 1229, 1241, 1247, 1257, 1272, 1275, 1287, 1293, 1303, 1320, 1328, 1356, 1361, 1374, 1376, 1378, 1384, 1392, 1394, 1405, 1415, 1422, 1430, 1480, 1485, 1492, 1494, 1496, 1506, 1511, 1513, 1533, 1544, 1564, 1602, 1743, 3023, 3036, 3040, 3043, 3047, 3050, 3057, 3075, 3080, 3085, 3088, 3094, 3115, 3120, 3130, 3131, 3140, 3142, 3147, 3189, 3192, 3615
Zero-point energy: 1004.8 kJ/mol
Entropy at 298.15 K (vibrations below 60 cm^-1 counted as 60): 630.8 J/(mol K)
Rotational constants (GHz): 0.424, 0.140, 0.128

46
CC(=O)N[C@]12CCCC[C@]13OCC[C@@H]3[C@H](Sc1ncncn1)OC2 C16H22N4O3S
C -0.2114 -0.4683 -1.1001
H -0.7561 -2.6014 -0.0737
H -3.4538 -1.2522 -1.5245
H -3.3083 -4.3847 1.1867
C -3.1362 -0.2086 -1.5898
S 2.4156 0.6373 0.9388
H 2.5355 5.0188 2.7631
H -0.0622 1.6364 -1.6485
C -2.4967 0.2162 -0.2786
N 2.4236 3.1453 1.9229
C 0.5411 0.8671 -1.1663
H 2.8691 -1.2258 -1.1695
H 1.1678 2.4730 0.1395
H -1.3634 0.0732 2.1135
C 4.5395 2.5959 3.4321
C -2.3396 -2.4960 1.1876
H -1.9057 1.0124 -2.8599
H -0.1569 -0.7256 -3.2428
C 2.9849 4.0346 2.7390
O -0.1602 1.3566 1.1200
H -4.0312 0.3874 -1.7696
C -0.6066 0.0252 1.3353
C 1.9492 -1.0127 -1.7080
H -2.2257 1.2733 -0.3287
H -1.6268 -4.4823 0.6249
C -2.3013 -4.0001 1.3289
C -0.8773 -0.8383 -2.4324
H 5.4053 2.3711 4.0410
C -1.2168 -0.5625 0.0633
H -3.1883 0.0949 0.5512
C 3.0071 1.9474 1.9333
H -2.5706 -0.3899 -3.6739
H 2.6406 1.0708 -1.7449
O -3.1041 -1.8148 1.8504
O 0.8628 -1.3891 -0.8500
H 0.2234 -0.5996 1.6751
N -1.4764 -1.9863 0.2667
H 1.9251 -1.6121 -2.6193
H 1.5609 0.6492 -3.0691
C 0.9089 1.4209 0.2229
C 1.7628 0.4872 -2.0126
N 4.0775 1.6155 2.6685
N 4.0391 3.8303 3.5231
H -1.9943 -4.2413 2.3444
C -2.1442 -0.0474 -2.7305
H -1.1257 -1.9008 -2.3796

**CC(=O)N[C@]12CCCC[C@@]13OCC[C@H]3[C@H](Sc1ncncn1)OC2, C16H22N4O3S**

Frequencies (harmonic, cm-1): 31, 42, 55, 72, 80, 99, 106, 114, 122, 159, 165, 173, 203, 217, 248, 253, 272, 296, 313, 340, 353, 369, 378, 393, 416, 440, 455, 499, 510, 514, 537, 548, 580, 616, 620, 664, 700, 709, 741, 761, 774, 807, 811, 826, 839, 874, 878, 908, 937, 943, 968, 972, 977, 986, 994, 998, 1016, 1028, 1042, 1043, 1046, 1061, 1076, 1093, 1112, 1126, 1145, 1150, 1158, 1173, 1181, 1184, 1194, 1223, 1225, 1241, 1251, 1259, 1270, 1280, 1288, 1297, 1305, 1320, 1335, 1348, 1359, 1371, 1375, 1382, 1391, 1391, 1397, 1399, 1403, 1420, 1433, 1479, 1481, 1485, 1491, 1493, 1500, 1504, 1511, 1538, 1560, 1571, 1603, 1755, 2963, 3036, 3039, 3040, 3041, 3044, 3048, 3061, 3073, 3080, 3088, 3093, 3095, 3122, 3124, 3132, 3133, 3143, 3166, 3188, 3195, 3529
Zero-point energy: 1004.0 kJ/mol
Entropy at 298.15 K (vibrations below 60 cm^-1 counted as 60): 626.9 J/(mol K)
Rotational constants (GHz): 0.353, 0.197, 0.153

46
CC(=O)N[C@]12CCCC[C@@]13OCC[C@H]3[C@H](Sc1ncncn1)OC2 C16H22N4O3S
H 3.6641 1.4608 -1.5767
H -0.2022 -2.7385 1.0889
H 2.8678 0.2308 1.9026
H 0.8638 -1.1772 2.5316
O 2.1623 -1.5555 0.4193
N -4.8466 0.4176 -1.7267
H 2.3142 2.6412 0.1173
H -1.6496 3.1245 -0.4608
N -0.0122 1.3840 0.5085
H -2.5743 2.6101 0.9590
H 3.9455 0.1298 -0.4647
H 2.9695 -2.6809 -1.1230
C 0.7832 -2.6066 -1.2169
H -1.7174 4.1557 0.9874
H 2.1897 -0.5010 -2.0556
S -2.3068 -2.6554 0.1725
H -0.5503 -0.8688 -1.2720
N -4.4524 -1.7801 -0.9289
C 1.2746 -0.5623 -0.1051
O 0.0421 2.8535 2.2610
H -0.7198 0.9871 -0.0970
C 0.0815 -1.4080 -0.5725
C -3.6073 0.6965 -1.3415
H -3.2589 1.7072 -1.5107
C 2.9356 1.8002 0.4324
H 2.1839 -3.5767 0.1832
H 0.9524 -2.4307 -2.2765
H 0.1903 -3.5159 -1.1274
C -3.2247 -1.3737 -0.5763
H -6.2043 -1.1390 -1.7864
C 0.9326 0.3993 1.0506
C -1.6770 3.1331 0.6273
C -0.4668 2.4547 1.2285
H 1.2522 0.9288 -1.6515
C 1.9521 0.1951 -1.2486
C 2.1135 -2.6909 -0.4455
C 3.2200 0.8908 -0.7596
C -5.2053 -0.8475 -1.4910
C 0.2209 -0.3820 2.1454
N -2.7437 -0.1400 -0.7627
H 2.0086 1.6994 2.3852
O -0.9907 -0.9278 1.6260
H -0.0685 0.2874 2.9516
C -0.7379 -1.8898 0.6377
C 2.2280 1.0416 1.5499
H 3.8682 2.2191 0.8117

**CC(=O)N[C@]12CCCC[C@@]13OCC[C@H]3[C@@H](Sc1ncncn1)OC2, C16H22N4O3S**

Frequencies (harmonic, cm-1): 21, 40, 47, 59, 69, 76, 102, 114, 135, 154, 162, 193, 218, 244, 252, 280, 299, 314, 323, 342, 350, 366, 375, 405, 432, 452, 466, 485, 495, 507, 512, 544, 577, 587, 628, 652, 692, 700, 738, 745, 773, 808, 812, 814, 839, 866, 878, 908, 931, 939, 946, 973, 980, 984, 990, 998, 1004, 1024, 1038, 1043, 1048, 1058, 1070, 1084, 1103, 1124, 1144, 1150, 1155, 1175, 1178, 1179, 1193, 1225, 1230, 1243, 1250, 1257, 1274, 1275, 1286, 1291, 1298, 1318, 1327, 1353, 1356, 1366, 1377, 1381, 1384, 1390, 1397, 1401, 1406, 1422, 1430, 1477, 1484, 1489, 1491, 1496, 1502, 1504, 1509, 1536, 1542, 1565, 1602, 1752, 3037, 3040, 3041, 3049, 3051, 3053, 3054, 3064, 3080, 3083, 3090, 3097, 3116, 3119, 3127, 3131, 3132, 3148, 3162, 3189, 3193, 3632
Zero-point energy: 1004.5 kJ/mol
Entropy at 298.15 K (vibrations below 60 cm^-1 counted as 60): 629.2 J/(mol K)
Rotational constants (GHz): 0.421, 0.150, 0.125

46
CC(=O)N[C@]12CCCC[C@@]13OCC[C@H]3[C@@H](Sc1ncncn1)OC2 C16H22N4O3S
C 1.8442 1.8552 0.6961
H 5.5010 -4.4948 1.0649
N 5.0718 -3.9984 -0.8928
H -3.2361 -0.8347 0.9336
N -1.8889 0.3118 -1.1636
C -0.6698 -1.3601 0.1017
O 0.0739 0.8051 1.8978
H -2.6723 0.9564 -3.5132
C -1.0919 2.4420 0.5517
H -1.2980 0.8963 -1.7281
O 0.3945 -1.2789 -0.8427
C -2.7714 -0.4579 -1.8625
C 1.4161 -0.4129 -0.4406
H 1.9030 1.0620 2.7564
H -1.8789 2.3430 2.5410
H -0.2856 -1.6400 1.0848
H 2.1502 -0.4254 -1.2419
H -4.0195 1.2848 2.0146
H -2.2247 -0.7117 -3.9003
H 0.9625 2.5532 2.5779
H -1.3434 -2.1301 -0.2627
H 4.4156 -3.2298 -2.6898
H -1.4409 2.6668 -0.4575
C -2.9065 -0.0892 -3.3217
H 1.8032 2.9086 0.4276
C -0.3934 1.0770 0.5726
N 3.4719 -2.2614 -1.1408
C 4.3247 -3.1676 -1.6132
C 4.9111 -3.8524 0.4246
C 0.9239 1.0340 -0.2138
H -2.7817 3.4079 1.4744
C -3.2464 1.3076 1.2458
H 2.8800 1.5304 0.6337
H -3.7514 1.4831 0.2938
H 0.8281 1.4891 -1.2022
O -3.4052 -1.3733 -1.3675
S 2.3158 -1.1137 1.0059
C 1.2401 1.6139 2.0952
C -2.5385 -0.0431 1.1956
H -3.9210 -0.3037 -3.6424
N 4.0955 -2.9977 1.0265
H -0.3826 3.2262 0.8185
C -1.3957 -0.0262 0.1776
H -2.1034 -0.2717 2.1695
C -2.2691 2.4465 1.5266
C 3.3894 -2.2261 0.1888

**COC(=O)[C@H]1O[C@H]1[C@H]1CO1, C6H8O4**

Frequencies (harmonic, cm-1): 37, 66, 119, 145, 156, 216, 242, 308, 336, 412, 436, 530, 711, 776, 834, 854, 882, 904, 961, 969, 1032, 1081, 1100, 1139, 1159, 1173, 1186, 1206, 1217, 1245, 1276, 1288, 1339, 1431, 1481, 1497, 1506, 1508, 1541, 1813, 3069, 3111, 3134, 3153, 3171, 3187, 3192, 3209
Zero-point energy: 366.9 kJ/mol
Entropy at 298.15 K (vibrations below 60 cm^-1 counted as 60): 412.4 J/(mol K)
Rotational constants (GHz): 2.697, 0.773, 0.692

18
COC(=O)[C@H]1O[C@H]1[C@H]1CO1 C6H8O4
H -2.2123 -0.5381 0.2694
C -1.2605 -0.1318 0.5857
C 0.5850 -3.1546 -0.2760
H -1.7975 1.8912 -0.0684
H 0.1886 -3.9223 -0.9292
C -1.0032 1.3046 0.3826
O -0.4460 -2.1636 -0.1772
H 0.8087 -3.5604 0.7064
H -0.0929 2.6317 -1.8318
H 1.4869 -2.7173 -0.6956
H 1.1480 1.3966 0.7581
C 0.3574 1.8609 0.1851
O -1.3092 0.7822 1.6687
C 0.6694 2.5507 -1.0660
O 0.9104 -0.9876 1.1790
C -0.1307 -1.1137 0.5928
O 0.4033 3.2896 0.1250
H 1.6947 2.5819 -1.4086

**COC(=O)[C@H]1O[C@@H]1[C@H]1CO1, C6H8O4**

Frequencies (harmonic, cm-1): 37, 75, 103, 128, 150, 202, 244, 311, 343, 364, 452, 506, 728, 760, 860, 868, 894, 924, 932, 978, 1046, 1084, 1104, 1150, 1161, 1170, 1187, 1204, 1217, 1237, 1269, 1278, 1324, 1426, 1480, 1497, 1508, 1514, 1544, 1812, 3070, 3117, 3144, 3153, 3154, 3175, 3187, 3216
Zero-point energy: 366.6 kJ/mol
Entropy at 298.15 K (vibrations below 60 cm^-1 counted as 60): 415.2 J/(mol K)
Rotational constants (GHz): 3.549, 0.620, 0.589

18
COC(=O)[C@H]1O[C@@H]1[C@H]1CO1 C6H8O4
O 1.2716 0.8850 -0.8394
C 2.5383 -2.4151 -0.5533
H 3.0716 -2.1547 0.3520
H -3.9189 1.9421 0.7635
H 3.0826 -3.0004 -1.2820
O -0.2978 1.7053 1.4169
H -2.5627 3.0086 1.2276
C 1.4372 -1.5638 -0.9960
C -0.8065 1.2343 0.4359
C 1.0556 -0.3677 -0.2052
H 1.2978 -0.3890 0.8520
C -0.0740 0.4718 -0.6223
H -2.8155 1.4829 2.0919
H 1.1928 -1.5238 -2.0517
H -0.6368 0.2185 -1.5109
O -2.1121 1.2961 0.1471
C -2.9004 1.9808 1.1299
O 1.1773 -2.8109 -0.3562

**COC(=O)[C@H]1O[C@@H]1[C@@H]1CO1, C6H8O4**

Frequencies (harmonic, cm-1): 45, 74, 105, 150, 158, 205, 218, 274, 340, 410, 488, 639, 720, 750, 812, 873, 900, 928, 944, 976, 1040, 1073, 1098, 1130, 1151, 1170, 1176, 1187, 1216, 1236, 1265, 1290, 1364, 1435, 1476, 1497, 1502, 1508, 1526, 1810, 3068, 3124, 3138, 3149, 3152, 3185, 3194, 3226
Zero-point energy: 367.2 kJ/mol
Entropy at 298.15 K (vibrations below 60 cm^-1 counted as 60): 412.2 J/(mol K)
Rotational constants (GHz): 4.137, 0.648, 0.604

18
COC(=O)[C@H]1O[C@@H]1[C@@H]1CO1 C6H8O4
H -2.5337 3.2261 0.1174
H -0.8639 -0.7326 -0.7201
O 0.7978 -2.6997 -0.6973
C -2.6972 2.3807 0.7800
C 1.1551 -0.3886 0.0996
C 1.5132 -1.8338 0.1725
H 1.6590 -2.2177 1.1762
H 2.4057 -1.9043 -1.8269
C 2.1931 -2.4899 -0.9432
C -0.1661 0.0250 -0.3922
C -0.7368 1.3086 0.1203
O -0.0936 2.2843 0.4009
O 1.0027 0.1623 -1.1951
H 1.6528 0.2675 0.8057
O -2.0657 1.2087 0.2495
H -2.2943 2.6125 1.7622
H 2.8231 -3.3480 -0.7521
H -3.7513 2.1389 0.8426